Calculated conformers (isolated molecules, atoms numbered as in the SMILES, hydrogens last, machine-learned potential, ±0.1 kcal/mol):

C#CCC/C(=N\C)[N+](=O)[O-]

conformer	shape	energy above the lowest (kcal/mol)
1	C2-C3-C4-C5 -58°; C3-C4-C5-N6 111°; C4-C5-N8-O9 165°	0.00
2	C2-C3-C4-C5 -176°; C3-C4-C5-N6 85°; C4-C5-N8-O9 28°	0.28
3	C2-C3-C4-C5 178°; C3-C4-C5-N6 -111°; C4-C5-N8-O9 -155°	0.75
4	C2-C3-C4-C5 58°; C3-C4-C5-N6 83°; C4-C5-N8-O9 -32°	1.20

O=C(CCO)OCCc1ccccc1

conformer	shape	energy above the lowest (kcal/mol)
1	O1-C2-C3-C4 11°; C2-C3-C4-O5 -63°; C3-C4-O5-H19 64°; O1-C2-O6-C7 2°; C2-O6-C7-C8 83°; hydrogen bond O5-H···O1 2.13 Å	0.00
2	O1-C2-C3-C4 -8°; C2-C3-C4-O5 63°; C3-C4-O5-H19 -64°; O1-C2-O6-C7 1°; C2-O6-C7-C8 78°; hydrogen bond O5-H···O1 2.14 Å	0.33
3	O1-C2-C3-C4 -162°; C2-C3-C4-O5 63°; C3-C4-O5-H19 -75°; O1-C2-O6-C7 -1°; C2-O6-C7-C8 81°	0.82
4	O1-C2-C3-C4 115°; C2-C3-C4-O5 74°; C3-C4-O5-H19 -60°; O1-C2-O6-C7 -2°; C2-O6-C7-C8 -76°	1.33
5	O1-C2-C3-C4 137°; C2-C3-C4-O5 75°; C3-C4-O5-H19 -56°; O1-C2-O6-C7 -1°; C2-O6-C7-C8 -178°	2.59